Computed bonds broken and formed (gas phase, 298.15 K, bond dissociation enthalpies in kJ/mol, machine-learned potential, ±1.8 kJ/mol)

CS(=O)CCCCl + [H][H] -> CCCS(C)=O + Cl
Broken: C-Cl in CS(=O)CCCCl 357.4, H-H in [H][H] 435.4
Formed: C-H in CCCS(C)=O 424.8, Cl-H in Cl 431.1
ΔH = 792.8 - 855.9 = -63.1 kJ/mol